## Dissociation curves, calculated (gas phase, molecules kept rigid in the shapes that they have in contact, zero with the same shapes far apart, ±0.1 kcal/mol)

### BrN1C=CCC1 and hydrogen fluoride (F), N···H

distance (Å): interaction energy (kcal/mol)
1.32: -1.6
1.52: -9.0
1.72: -10.5
1.92: -9.8
2.12: -8.3
2.42: -6.1
2.72: -4.3
3.22: -2.4
3.72: -1.5
4.72: -0.6
5.72: -0.3
7.72: -0.1

### CC(C)/C=N/N and furan (c1ccoc1), N···C

2.90: -1.3
3.10: -4.0
3.30: -4.6
3.50: -4.3
3.70: -3.7
4.00: -2.7
4.30: -2.0
4.80: -1.1
5.30: -0.7
6.30: -0.3
7.30: -0.1
9.30: 0.0

### O=C(O)CNF and phenol (Oc1ccccc1), N···C

2.74: -2.8
2.94: -5.8
3.14: -6.5
3.34: -6.1
3.54: -5.3
3.84: -4.1
4.14: -3.0
4.64: -1.8
5.14: -1.1
6.14: -0.5
7.14: -0.2
9.14: -0.1

### fluoroform (FC(F)F) and carbon dioxide (O=C=O), C···O

2.72: -0.2
2.92: -1.6
3.12: -1.9
3.32: -1.8
3.52: -1.5
3.82: -1.1
4.12: -0.8
4.62: -0.4
5.12: -0.2
6.12: -0.1
7.12: 0.0
9.12: 0.0